# Computed isomers (gas phase, 298.15 K)

## C10H14N2O (±0.6 kcal/mol)

isomer	relative enthalpy (kcal/mol)
CC(=O)N[C@H](N)Cc1ccccc1	0.0
CC(=O)NC[C@H](N)c1ccccc1	3.8
CN(C)C(=O)Cc1ccc(N)cc1	9.5
CC(C)[C@](N)(C#N)Cc1ccco1	33.2
NC/C(CCc1ccccc1)=N/O	50.2
CC(C)/C(Cc1ccncc1)=N/O	50.2

## C9H18N2O (±0.2 kcal/mol)

isomer	relative enthalpy (kcal/mol)
CC(=O)N[C@H]1CCC[C@H]1N(C)C	0.0
CC(=O)N[C@H]1CCC[C@@H]1N(C)C	2.5

## C11H16FNSi (±0.2 kcal/mol)

isomer	relative enthalpy (kcal/mol)
C[Si](C)(C)/C=N/Cc1ccc(F)cc1	0.0
C[Si](C)(C)/C=N\Cc1ccc(F)cc1	3.2

## C6H8O3S (±0.5 kcal/mol)

isomer	relative enthalpy (kcal/mol)
CC(=O)[C@H]1C[C@H](S)C(=O)O1	0.0
COC(=O)C(=S)CC(C)=O	17.0
CS(=O)(=O)Cc1ccco1	24.5
CS[C@H](O)/C=C/C(=O)C=O	34.0
CC(=O)OCC(=S)[C@H]1CO1	38.8
C=C(/C=C/C=O)S(C)(=O)=O	42.4
O=C(CS)C(=O)C[C@H]1CO1	43.1
C=C/C=C(\C=O)S(C)(=O)=O	43.6

## C8H11NS (±0.5 kcal/mol)

isomer	relative enthalpy (kcal/mol)
NCC/C=C/c1cccs1	0.0
C=CN(C)Cc1cccs1	10.0

## C12H18FN7O2 (±0.3 kcal/mol)

isomer	relative enthalpy (kcal/mol)
CN(C)[C@H]1[C@@H](NC(=O)c2cc(C(N)=O)nnn2)NCC[C@H]1F	0.0
CN(C)[C@H]1[C@@H](NC(=O)c2cc(C(N)=O)nnn2)NCC[C@@H]1F	0.8
CN(C)[C@H]1[C@H](NC(=O)c2cc(C(N)=O)nnn2)NCC[C@@H]1F	1.9
CN(C)[C@H]1[C@H](NC(=O)c2cc(C(N)=O)nnn2)NCC[C@H]1F	2.8